**Acidities (computed, gas phase, 298.15 K, ±1.8 kJ/mol)**

O=[N+]([O-])COCBr

ion formed,atom,deprotonation enthalpy (kJ/mol)
O=[N+]([O-])[CH-]OCBr,C,1454.7

O=[N+]([O-])COCCO

ion formed,atom,deprotonation enthalpy (kJ/mol)
O=[N+]([O-])[CH-]OCCO,C,1448.2
O=[N+]([O-])COCC[O-],O,1501.7

O=[N+]([O-])COCCl

ion formed,atom,deprotonation enthalpy (kJ/mol)
O=[N+]([O-])[CH-]OCCl,C,1460.3

O=[N+]([O-])COCF

ion formed,atom,deprotonation enthalpy (kJ/mol)
O=[N+]([O-])[CH-]OCF,C,1468.5

OCCOCBr

ion formed,atom,deprotonation enthalpy (kJ/mol)
[O-]CCOCBr,O,1519.0

OCCOCC(F)(F)F

ion formed,atom,deprotonation enthalpy (kJ/mol)
[O-]CCOCC(F)(F)F,O,1525.6

OCCOCCO

ion formed,atom,deprotonation enthalpy (kJ/mol)
[O-]CCOCCO,O,1550.6

OCCOCF

ion formed,atom,deprotonation enthalpy (kJ/mol)
[O-]CCOCF,O,1540.9

OCCOCO

ion formed,atom,deprotonation enthalpy (kJ/mol)
[O-]COCCO,O,1470.8
[O-]CCOCO,O,1562.0

OCOCC1CC1

ion formed,atom,deprotonation enthalpy (kJ/mol)
[O-]COCC1CC1,O,1526.8

OCOCO

ion formed,atom,deprotonation enthalpy (kJ/mol)
[O-]COCO,O,1483.3

OCOCS

ion formed,atom,deprotonation enthalpy (kJ/mol)
OCOC[S-],S,1426.1